Calculated conformers (gas phase, atoms numbered as in the SMILES, hydrogens last, ±0.4 kJ/mol):

N#CC/C=C/C=C/c1ccc([N+](=O)[O-])cc1:

| conformer | shape | ΔE (kJ/mol) |
| --- | --- | --- |
| 1 | C2-C3-C4-C5 0°; C4-C5-C6-C7 180°; C6-C7-C8-C9 -173°; C10-C11-N12-O13 -180° | 0.0 |
| 2 | C2-C3-C4-C5 124°; C4-C5-C6-C7 180°; C6-C7-C8-C9 -7°; C10-C11-N12-O13 1° | 4.1 |
| 3 | C2-C3-C4-C5 0°; C4-C5-C6-C7 33°; C6-C7-C8-C9 14°; C10-C11-N12-O13 180° | 13.5 |
| 4 | C2-C3-C4-C5 122°; C4-C5-C6-C7 34°; C6-C7-C8-C9 -166°; C10-C11-N12-O13 179° | 16.6 |

N#CC/C=C/C=C\c1ccc([N+](=O)[O-])cc1:

| conformer | shape | ΔE (kJ/mol) |
| --- | --- | --- |
| 1 | C2-C3-C4-C5 4°; C4-C5-C6-C7 176°; C6-C7-C8-C9 143°; C10-C11-N12-O13 -2° | 0.0 |
| 2 | C2-C3-C4-C5 125°; C4-C5-C6-C7 177°; C6-C7-C8-C9 140°; C10-C11-N12-O13 180° | 3.9 |
| 3 | C2-C3-C4-C5 123°; C4-C5-C6-C7 -176°; C6-C7-C8-C9 42°; C10-C11-N12-O13 -3° | 4.2 |
| 4 | C2-C3-C4-C5 -1°; C4-C5-C6-C7 45°; C6-C7-C8-C9 44°; C10-C11-N12-O13 -180° | 14.5 |

O=[N+]([O-])[C@@H]1CC[C@H](O)C[C@H]1C1CC1:

| conformer | shape | ΔE (kJ/mol) |
| --- | --- | --- |
| 1 | O1-N2-C4-C5 60°; C6-C7-O8-H20 60°; C9-C10-C11-C12 -151°; N2 on C4 equatorial; O8 on C7 axial; C11 on C10 equatorial | 0.0 |
| 2 | O1-N2-C4-C5 61°; C6-C7-O8-H20 179°; C9-C10-C11-C12 -151°; N2 on C4 equatorial; O8 on C7 axial; C11 on C10 equatorial | 0.2 |
| 3 | O1-N2-C4-C5 61°; C6-C7-O8-H20 -62°; C9-C10-C11-C12 -151°; N2 on C4 equatorial; O8 on C7 axial; C11 on C10 equatorial | 4.1 |
| 4 | O1-N2-C4-C5 -112°; C6-C7-O8-H20 60°; C9-C10-C11-C12 -24°; N2 on C4 equatorial; O8 on C7 axial; C11 on C10 equatorial | 9.1 |
| 5 | O1-N2-C4-C5 -113°; C6-C7-O8-H20 -64°; C9-C10-C11-C12 -24°; N2 on C4 equatorial; O8 on C7 axial; C11 on C10 equatorial | 12.5 |

C=C[C@@H](CO)C[C@@H](C=C)C(N)=O:

| conformer | shape | ΔE (kJ/mol) |
| --- | --- | --- |
| 1 | C1-C2-C3-C4 123°; C2-C3-C4-O5 -177°; C3-C4-O5-H19 -80°; C2-C3-C6-C7 -58°; C3-C6-C7-C8 163°; hydrogen bond O5-H···O12 1.92 Å | 0.0 |
| 2 | C1-C2-C3-C4 -119°; C2-C3-C4-O5 -173°; C3-C4-O5-H19 33°; C2-C3-C6-C7 174°; C3-C6-C7-C8 -179°; hydrogen bond O5-H···O12 1.90 Å | 2.1 |
| 3 | C1-C2-C3-C4 107°; C2-C3-C4-O5 -61°; C3-C4-O5-H19 46°; C2-C3-C6-C7 175°; C3-C6-C7-C8 -178° | 5.3 |
| 4 | C1-C2-C3-C4 -9°; C2-C3-C4-O5 67°; C3-C4-O5-H19 78°; C2-C3-C6-C7 167°; C3-C6-C7-C8 -49°; hydrogen bond O5-H···O12 1.88 Å | 7.9 |
| 5 | C1-C2-C3-C4 -15°; C2-C3-C4-O5 -66°; C3-C4-O5-H19 49°; C2-C3-C6-C7 157°; C3-C6-C7-C8 171° | 9.7 |